**Computed reaction thermochemistry (gas phase, 298.15 K, ±0.6 kcal/mol)**

reaction	type	heat of reaction (kcal/mol)	ΔG (kcal/mol)	log10 K
NCS(=O)(=O)NCBr + ClCl ⇌ NCS(=O)(=O)NC(Cl)Br + Cl	chlorination of a saturated carbon	-24.6	-23.8	17.4
NCS(=O)(=O)NCBr + Cl ⇌ NCS(=O)(=O)NCCl + Br	exchange of bromine for chlorine	1.0	1.2	-0.9
C=Cc1cocc1CC + Br ⇌ CCc1cocc1C(C)Br	addition of hydrogen bromide to the C=C bond	-17.0	-6.5	4.8
C=Cc1cocc1CC + C ⇌ C=Cc1cocc1C + CC	exchange of groups with methane	2.3	1.4	-1.1
CS(=O)C1CCCCC1 + ClCl ⇌ O=S(CCl)C1CCCCC1 + Cl	chlorination of a saturated carbon	-25.5	-24.8	18.1
CS(=O)C1CCCCC1 + ClCl ⇌ CS(=O)C1(Cl)CCCCC1 + Cl	chlorination of a saturated carbon	-31.8	-30.7	22.5
CC#C[SiH2]CC=O + O ⇌ CC#C[SiH2]CC(O)O	hydration of the carbonyl group	-7.2	5.1	-3.7
CC#C[SiH2]CC=O + [H][H] ⇌ CC=C[SiH2]CC=O	hydrogenation of the C#C bond to C=C	-32.1	-22.3	16.3
C=Cn1cc(CN)nn1 + ClCl ⇌ C=Cn1cc(C(N)Cl)nn1 + Cl	chlorination of a saturated carbon	-33.2	-32.3	23.7
C=Cn1cc(CN)nn1 + Cl ⇌ CC(Cl)n1cc(CN)nn1	addition of hydrogen chloride to the C=C bond	-14.2	-3.6	2.6
CCC=NCC(C)C + C ⇌ CC(C)C + CCC=NC	exchange of groups with methane	4.7	3.3	-2.4
CCC=NCC(C)C + ClCl ⇌ CCC=NCC(C)CCl + Cl	chlorination of a saturated carbon	-29.8	-28.8	21.1